## Bonds broken and formed (computed, isolated molecules, 298.15 K, bond dissociation enthalpies in kJ/mol, from a machine-learned potential, ±2 kJ/mol)

C=Cn1ncnn1 + Cl -> ClC=Cn1ncnn1 + [H][H]; broken C-H in C=Cn1ncnn1 480.2, Cl-H in Cl 431.1; formed C-Cl in ClC=Cn1ncnn1 399.1, H-H in [H][H] 435.4; ΔH 911.3 - 834.5 = 76.8 kJ/mol

CCC1CC(C(N)=O)OC1=O + OO -> NC(=O)C1CC(CCO)C(=O)O1 + O; broken C-H in CCC1CC(C(N)=O)OC1=O 426.2, O-O in OO 209.5; formed C-O in NC(=O)C1CC(CCO)C(=O)O1 394.4, H-O in O 496.4; ΔH 635.7 - 890.8 = -255.1 kJ/mol

CC(=O)CP(C)C + [H][H] -> CC(C)=O + CPC; broken C-P in CC(=O)CP(C)C 287.0, H-H in [H][H] 435.4; formed C-H in CC(C)=O 403.2, P-H in CPC 335.3; ΔH 722.4 - 738.5 = -16.1 kJ/mol

C=CC1CCN(CO)C(=O)C1 + OO -> O=C1CC(O)CCN1CO + C=CO; broken C-C in C=CC1CCN(CO)C(=O)C1 417.6, O-O in OO 209.5; formed C-O in O=C1CC(O)CCN1CO 400.3, C-O in C=CO 458.8; ΔH 627.1 - 859.1 = -232.0 kJ/mol